Geometry (computed, isolated molecules, Å, at the energy minimum):

24
C8H14O2
H -1.84 2.17 1.78
C -0.22 0.84 1.24
C -1.53 -1.15 -1.23
C -0.41 -0.57 -0.88
H 1.49 0.63 2.57
O -2.54 -1.66 -1.53
H 2.32 -0.22 -2.96
C -0.01 -0.53 0.58
C 0.46 0.08 -1.93
H -0.04 0.08 3.26
H 0.29 1.80 3.12
C 0.42 0.84 2.63
H 0.28 1.60 0.63
H -2.17 1.19 0.35
H -0.09 0.18 -2.87
H 2.33 -0.78 -1.28
H 0.81 -2.41 -2.09
O 1.44 -2.01 -2.69
H 1.04 -0.81 0.66
H -0.57 -1.28 1.15
C -1.70 1.18 1.33
H -2.22 0.45 1.95
C 1.73 -0.72 -2.19
H 0.73 1.09 -1.60

Structure: CC(C)CC(=C=O)CCO

18
C5H8FNO3
F 0.98 -3.23 -3.26
H -1.04 3.32 2.77
H -0.38 -3.20 -1.18
O -0.29 1.50 2.36
N -0.06 -1.40 -0.40
H 0.10 -0.43 1.94
C -0.30 0.45 1.45
C 0.57 0.76 0.24
O 1.16 1.77 0.04
H -2.12 2.29 1.81
C 0.13 -2.26 -1.31
H -0.70 3.05 1.05
O 0.67 -0.23 -0.72
C 1.00 -2.07 -2.51
H 2.03 -1.86 -2.22
H -1.31 0.21 1.11
H 0.64 -1.25 -3.13
C -1.08 2.60 1.96

Structure: COCC(=O)O/N=C\CF

40
C13H17F4N4OP
C 1.95 0.11 1.22
O 0.79 -0.15 0.61
H -1.38 -0.71 1.98
H -3.30 -2.29 -1.03
C 0.83 -3.12 -1.34
H 2.38 -2.44 -0.20
C 1.42 4.52 1.41
H 0.61 -3.17 -2.40
N 0.53 0.99 -1.55
H -1.05 1.73 1.19
H -3.43 -0.97 -2.21
C -3.42 -1.22 -1.15
H -4.38 -0.93 -0.72
F 2.68 1.06 0.62
C -0.20 3.30 2.40
C -2.23 -1.02 1.37
F -0.85 -1.12 -2.40
H 2.79 -0.41 -1.32
C 0.51 2.84 0.20
H 1.01 -4.14 -1.00
H -3.14 -0.65 1.85
F 2.75 -0.97 1.32
C 1.88 -0.96 -1.51
F 1.69 0.51 2.45
H -2.27 -2.11 1.33
H -0.16 -2.54 0.48
N 1.37 3.87 0.26
C 0.47 2.19 -1.15
P -2.13 -0.24 -0.29
C -0.61 -1.09 -1.03
H 0.42 2.94 -1.94
C -0.36 -2.52 -0.59
C 0.68 -0.23 -0.86
H 1.68 -0.90 -2.58
N 0.68 4.30 2.50
C -0.33 2.53 1.26
H 2.13 5.33 1.47
H -1.26 -3.10 -0.78
H -0.82 3.12 3.27
N 2.05 -2.35 -1.15

Structure: CP(C)[C@]1(F)CCNC[C@]1(/N=C\c1ccncn1)OC(F)(F)F

40
C13H17F4N4OP
H -3.00 -1.09 -0.34
F 3.51 -0.68 0.25
C 0.49 -0.57 -0.40
N -0.48 -1.40 0.24
H -0.27 1.29 1.97
H -1.58 1.82 -3.71
C 1.42 0.42 -2.99
N 0.31 0.30 5.13
H 0.30 2.16 4.25
C -0.25 0.59 -1.12
H -3.23 1.43 -3.26
N 2.10 -0.62 -2.25
C -2.22 1.56 -2.87
C -0.35 -0.74 2.70
H 2.64 -1.21 -2.86
H -2.23 2.38 -2.15
H -1.55 -2.21 1.72
C -0.17 0.63 2.82
C -3.04 -0.13 -0.85
P -1.72 -0.04 -2.12
C 0.11 -0.99 4.90
F 2.84 0.11 2.11
F 2.13 -1.81 1.43
H -2.98 0.68 -0.13
N -0.23 -1.56 3.75
H 0.23 -1.66 5.75
H 1.75 -2.22 -0.96
H 0.24 2.17 -2.49
C -0.80 -1.46 1.47
C 1.20 -1.43 -1.46
H 1.51 1.77 -1.33
O 1.43 0.10 0.49
C 0.75 1.35 -1.99
F -0.70 1.48 -0.14
H 0.39 -1.90 -2.04
C 0.15 1.10 4.08
H 0.67 0.03 -3.70
H -3.99 -0.07 -1.38
C 2.45 -0.57 1.04
H 2.15 0.98 -3.57

Structure: CP(C)[C@]1(F)CCNC[C@@]1(/N=C\c1ccncn1)OC(F)(F)F

29
C13H14OS
O 0.85 -1.82 1.91
C 2.31 -1.77 -0.05
C -2.30 0.73 -0.27
C -1.43 1.33 -1.34
C 2.19 -1.90 1.46
S -1.99 1.02 1.40
C 2.31 1.93 -0.93
C 0.51 -0.18 -0.78
C 0.04 1.10 -1.10
C -3.39 -0.08 -0.43
H -0.19 -1.00 -0.72
H 0.50 -0.95 1.67
H 3.35 -1.93 -0.33
H -1.73 0.89 -2.29
H 3.01 2.75 -0.99
C 0.95 2.15 -1.18
H -3.75 -0.39 -1.40
H -1.61 2.40 -1.41
H 1.71 -2.55 -0.52
H 0.60 3.15 -1.42
H -4.85 -1.11 0.89
C -3.98 -0.47 0.81
H 3.80 0.49 -0.39
C 1.86 -0.41 -0.52
C -3.33 0.06 1.88
H 2.54 -2.88 1.78
H -3.55 -0.07 2.93
H 2.81 -1.14 1.95
C 2.75 0.66 -0.60

Structure: OCCc1cccc(Cc2cccs2)c1

21
C7H7BBrN3O2
H 1.59 -3.63 3.37
O 1.86 -1.48 2.31
N -1.33 -0.72 -0.48
C -1.35 2.64 -1.95
O 0.93 -3.61 2.68
C -0.06 -2.35 0.77
H -1.92 3.35 -2.53
C -1.08 0.53 -0.91
C -0.05 3.03 -1.51
H -2.87 1.12 -2.00
H 0.32 4.01 -1.76
C -1.89 1.41 -1.67
B 0.98 -2.44 1.98
N -0.23 -1.04 0.17
C 0.20 0.91 -0.47
H 0.26 -3.04 -0.02
H -1.05 -2.68 1.09
C 0.73 2.18 -0.78
H 1.80 -0.73 1.69
N 0.73 -0.12 0.22
Br 2.44 2.66 -0.18

Structure: OB(O)Cn1nc2cccc(Br)c2n1